# Proton affinities of CS(=O)C=C=CCF (computed, gas phase, 298.15 K, machine-learned potential, ±0.5 kcal/mol)

ion formed	atom	proton affinity (kcal/mol)
CS(=[OH+])C=C=CCF	O	215.4